# Bonds broken and formed, computed (isolated molecules, 298.15 K, bond dissociation enthalpies in kJ/mol, ±3 kJ/mol)

COCOC(F)(Nc1cnn[nH]1)n1nnc(C#N)n1 + ClCl (chlorine) → COCOC(F)(Nc1[nH]nnc1Cl)n1nnc(C#N)n1 + Cl (hydrogen chloride)
Broken: C-H in COCOC(F)(Nc1cnn[nH]1)n1nnc(C#N)n1 502.5, Cl-Cl in ClCl (chlorine) 242.0
Formed: C-Cl in COCOC(F)(Nc1[nH]nnc1Cl)n1nnc(C#N)n1 419.3, H-Cl in Cl (hydrogen chloride) 431.1
ΔH = 744.5 - 850.4 = -105.9 kJ/mol